Bond dissociation enthalpy by substituent, computed (gas phase, 298.15 K, ±0.6 kcal/mol)

substituent: molecule; product; bond dissociation enthalpy (kcal/mol)
- carbamoyl: CC(=O)NCNC(=O)c1cccc(C(N)=O)c1; CC(=O)NCNC(=O)c1[c]ccc(C(N)=O)c1 + [H]; 111.3
- H: CC(=O)NCNC(=O)c1ccccc1; CC(=O)NCNC(=O)c1[c]cccc1 + [H]; 111.3
- formyl: CC(=O)NCNC(=O)c1cccc(C=O)c1; CC(=O)NCNC(=O)c1[c]ccc(C=O)c1 + [H]; 111.6
- vinyl: C=Cc1cccc(C(=O)NCNC(C)=O)c1; C=Cc1cc[c]c(C(=O)NCNC(C)=O)c1 + [H]; 111.6
- tert-butyl: CC(=O)NCNC(=O)c1cccc(C(C)(C)C)c1; CC(=O)NCNC(=O)c1[c]ccc(C(C)(C)C)c1 + [H]; 111.6
- methyl: CC(=O)NCNC(=O)c1cccc(C)c1; CC(=O)NCNC(=O)c1[c]ccc(C)c1 + [H]; 111.6
- acetoxy: CC(=O)NCNC(=O)c1cccc(OC(C)=O)c1; CC(=O)NCNC(=O)c1[c]ccc(OC(C)=O)c1 + [H]; 111.7
- ethynyl: C#Cc1cccc(C(=O)NCNC(C)=O)c1; C#Cc1cc[c]c(C(=O)NCNC(C)=O)c1 + [H]; 111.7
- methoxycarbonyl: COC(=O)c1cccc(C(=O)NCNC(C)=O)c1; COC(=O)c1cc[c]c(C(=O)NCNC(C)=O)c1 + [H]; 111.8
- cyano: CC(=O)NCNC(=O)c1cccc(C#N)c1; CC(=O)NCNC(=O)c1[c]ccc(C#N)c1 + [H]; 111.9
- amino: CC(=O)NCNC(=O)c1cccc(N)c1; CC(=O)NCNC(=O)c1[c]ccc(N)c1 + [H]; 112.0
- methylthio: CSc1cccc(C(=O)NCNC(C)=O)c1; CSc1cc[c]c(C(=O)NCNC(C)=O)c1 + [H]; 112.1
- chloro: CC(=O)NCNC(=O)c1cccc(Cl)c1; CC(=O)NCNC(=O)c1[c]ccc(Cl)c1 + [H]; 112.1
- acetamido: CC(=O)NCNC(=O)c1cccc(NC(C)=O)c1; CC(=O)NCNC(=O)c1[c]ccc(NC(C)=O)c1 + [H]; 112.1
- bromo: CC(=O)NCNC(=O)c1cccc(Br)c1; CC(=O)NCNC(=O)c1[c]ccc(Br)c1 + [H]; 112.1
- mercapto: CC(=O)NCNC(=O)c1cccc(S)c1; CC(=O)NCNC(=O)c1[c]ccc(S)c1 + [H]; 112.1
- dimethylamino: CC(=O)NCNC(=O)c1cccc(N(C)C)c1; CC(=O)NCNC(=O)c1[c]ccc(N(C)C)c1 + [H]; 112.1
- hydroxy: CC(=O)NCNC(=O)c1cccc(O)c1; CC(=O)NCNC(=O)c1[c]ccc(O)c1 + [H]; 112.1
- aminomethyl: CC(=O)NCNC(=O)c1cccc(CN)c1; CC(=O)NCNC(=O)c1[c]ccc(CN)c1 + [H]; 112.3
- fluoro: CC(=O)NCNC(=O)c1cccc(F)c1; CC(=O)NCNC(=O)c1[c]ccc(F)c1 + [H]; 112.4